**Geometry and vibrations (calculated, isolated molecules, Å, at the energy minimum)**

N#Cc1ccc([C@H]2CCCO2)cc1, C11H11NO:

24
N#Cc1ccc([C@H]2CCCO2)cc1
H 1.1409 -2.6968 2.0905
C -0.6871 0.3041 -0.9921
H -0.6889 1.7295 -3.3444
C -0.4223 -0.2030 0.4000
C 0.2378 1.3920 -2.8800
H 0.6535 -1.9378 -0.2268
C 0.3861 -1.4867 4.3404
C -0.6291 0.1143 2.7880
H -0.2957 2.4573 -1.0254
H 1.0677 1.9407 -3.3193
O -0.3777 -0.6881 -1.9656
C 0.1546 1.5273 -1.3651
H -1.4760 1.4248 1.3280
C -0.8941 0.5270 1.4923
H 1.4328 -0.4139 -2.9229
C 0.1114 -1.0509 3.0019
C 0.3869 -0.1130 -3.0291
C 0.5772 -1.7919 1.9161
H 1.1456 1.4373 -0.9171
N 0.6069 -1.8363 5.4224
H -0.9926 0.6799 3.6336
H -1.7516 0.5516 -1.0765
C 0.3095 -1.3658 0.6216
H 0.0041 -0.5015 -3.9705

Harmonic vibrations (cm^-1): 29, 36, 68, 126, 163, 218, 243, 285, 349, 407, 469, 516, 548, 562, 569, 642, 664, 727, 759, 826, 851, 865, 893, 906, 941, 953, 964, 977, 998, 1039, 1048, 1115, 1129, 1146, 1192, 1199, 1211, 1219, 1243, 1271, 1307, 1313, 1328, 1345, 1354, 1386, 1395, 1439, 1490, 1503, 1538, 1546, 1612, 1660, 2280, 2997, 3022, 3055, 3063, 3105, 3121, 3130, 3177, 3202, 3208, 3221
Zero-point energy: 5.341 eV
Entropy at 298.15 K (vibrations below 60 cm^-1 counted as 60): 438.6 J/(mol K)
Rotational constants (GHz): 2.843, 0.373, 0.346

NC(=O)[C@H]1CCCO1, C5H9NO2:

17
NC(=O)[C@H]1CCCO1
C -0.4048 -0.1714 0.8831
H -0.6433 -2.1915 0.1760
O 1.0137 -0.0143 0.8757
N -0.3031 2.2309 0.5503
H 2.0598 -1.5540 -0.0149
H -0.7156 3.1435 0.4991
H -0.7126 -0.5167 1.8701
H 0.1416 -0.0054 -1.8041
C -1.1180 1.1571 0.6424
O -2.3299 1.2056 0.5418
H 0.6732 2.1130 0.7488
H 0.5645 -1.7193 -1.9047
C -0.7305 -1.1778 -0.2138
C 1.5609 -0.6262 -0.3025
H 2.2989 0.0519 -0.7271
C 0.3802 -0.8946 -1.2206
H -1.7349 -1.0307 -0.5998

Harmonic vibrations (cm^-1): 47, 71, 182, 286, 326, 362, 475, 509, 573, 648, 696, 745, 841, 891, 914, 946, 949, 980, 1061, 1097, 1111, 1131, 1200, 1209, 1267, 1300, 1328, 1340, 1353, 1394, 1402, 1495, 1506, 1537, 1596, 1767, 3036, 3064, 3070, 3083, 3102, 3129, 3148, 3599, 3742
Zero-point energy: 3.937 eV
Entropy at 298.15 K (vibrations below 60 cm^-1 counted as 60): 364.1 J/(mol K)
Rotational constants (GHz): 3.655, 1.751, 1.445

O=C[C@H]1CCCO1, C5H8O2:

15
O=C[C@H]1CCCO1
C -0.7733 -0.7432 0.2445
C -0.4146 1.4625 -0.4979
C 0.4761 -0.6854 -0.6280
H 2.6325 -0.4790 -0.1760
H 0.4065 -1.3464 -1.4973
H -0.1933 0.8716 1.5611
H -1.8823 0.9770 1.0443
O 1.7901 -1.9011 0.9829
H 0.0058 2.4416 -0.2810
H -1.2299 1.5773 -1.2177
H -0.6574 -1.4729 1.0416
H -1.6419 -1.0088 -0.3562
O 0.6198 0.6615 -1.0755
C 1.7406 -1.0553 0.1250
C -0.8785 0.7004 0.7303

Harmonic vibrations (cm^-1): 47, 94, 204, 293, 381, 555, 618, 695, 819, 875, 900, 943, 958, 996, 1013, 1089, 1122, 1140, 1198, 1217, 1270, 1301, 1328, 1345, 1364, 1388, 1402, 1493, 1505, 1535, 1781, 2953, 3021, 3028, 3061, 3075, 3114, 3127, 3140
Zero-point energy: 3.434 eV
Entropy at 298.15 K (vibrations below 60 cm^-1 counted as 60): 343.7 J/(mol K)
Rotational constants (GHz): 5.252, 2.138, 1.805

S[C@H]1CCCO1, C4H8OS:

14
S[C@H]1CCCO1
C 1.2489 -0.5907 -0.1228
H 0.4336 -1.0717 -2.1148
H -3.0179 0.9148 0.2464
C 0.5880 0.3268 0.9165
C -0.6458 0.8813 0.1742
C 0.1140 -0.8366 -1.1040
O -0.5710 0.4111 -1.1498
H 2.0624 -0.0738 -0.6283
H -0.6798 1.9649 0.1271
H 1.6378 -1.5080 0.3135
S -2.1415 0.2986 1.0467
H 0.2883 -0.2305 1.8028
H -0.5613 -1.6183 -0.7439
H 1.2442 1.1320 1.2362

Harmonic vibrations (cm^-1): 56, 220, 284, 298, 405, 599, 687, 735, 830, 879, 918, 945, 956, 971, 1060, 1101, 1120, 1217, 1230, 1258, 1295, 1325, 1329, 1355, 1391, 1493, 1508, 1525, 2708, 3026, 3071, 3076, 3116, 3126, 3133, 3140
Zero-point energy: 3.185 eV
Entropy at 298.15 K (vibrations below 60 cm^-1 counted as 60): 332.6 J/(mol K)
Rotational constants (GHz): 5.513, 2.207, 1.907

c1ccc(O[C@H]2CCCO2)cc1, C10H12O2:

24
c1ccc(O[C@H]2CCCO2)cc1
H 0.4346 -2.8680 -2.4497
C -1.6979 -0.9610 -1.8324
C 0.4892 -1.8112 -2.1884
H -1.3833 -1.2421 0.3409
H 1.5813 -0.3291 3.5925
H 1.6816 2.0950 4.0766
C 0.5982 -0.0914 1.7096
C 1.2309 1.7408 3.1611
H -2.3812 -0.1229 -1.9293
C -0.5944 -0.9938 -2.8873
O -0.5254 0.4730 -0.3809
H -0.2439 0.0163 -3.0877
H -0.9103 -1.4469 -3.8237
H -0.2869 2.8747 0.3394
C 0.0699 0.8214 0.8007
H 1.4943 -1.4480 -2.3917
H 0.7501 3.7055 2.4340
C 0.1297 2.1892 1.0633
C 1.1709 0.3816 2.8889
O 0.2335 -1.7018 -0.7771
C -0.8826 -0.8848 -0.5590
C 0.7095 2.6435 2.2373
H 0.5968 -1.1480 1.4945
H -2.2645 -1.8919 -1.8315

Harmonic vibrations (cm^-1): 41, 72, 86, 123, 185, 252, 324, 364, 420, 515, 543, 596, 627, 639, 704, 764, 766, 834, 838, 878, 889, 908, 937, 944, 976, 980, 997, 1004, 1019, 1049, 1065, 1103, 1116, 1151, 1170, 1196, 1206, 1228, 1265, 1270, 1323, 1330, 1350, 1361, 1363, 1398, 1406, 1487, 1492, 1504, 1534, 1538, 1637, 1652, 3055, 3070, 3081, 3085, 3107, 3136, 3150, 3183, 3190, 3204, 3211, 3229
Zero-point energy: 5.525 eV
Entropy at 298.15 K (vibrations below 60 cm^-1 counted as 60): 417.9 J/(mol K)
Rotational constants (GHz): 2.660, 0.527, 0.478

c1csc([C@H]2CCCO2)c1, C8H10OS:

20
c1csc([C@H]2CCCO2)c1
C 1.0223 0.7199 -0.0591
H -0.7092 -0.7067 -1.6926
C -1.1467 -1.0251 2.5065
C -0.0894 0.1163 -2.0454
C 1.2917 0.0423 -1.3990
C 0.3558 -0.1912 0.9399
H -2.0289 -1.0361 3.1278
O 0.1635 1.8027 -0.3802
C -0.6252 1.4531 -1.5274
H 1.6691 -0.9733 -1.3006
H -1.3893 0.9325 1.4756
C -0.2267 -2.0317 2.4929
H -0.0540 0.0797 -3.1312
S 1.0472 -1.7021 1.3933
H 2.0143 0.6372 -1.9570
H -1.6752 1.3927 -1.2394
H -0.2263 -2.9455 3.0618
C -0.8102 0.0329 1.6148
H -0.5081 2.2536 -2.2575
H 1.9251 1.1488 0.3768

Harmonic vibrations (cm^-1): 27, 66, 110, 190, 226, 331, 388, 492, 562, 580, 646, 692, 707, 761, 802, 847, 867, 875, 903, 919, 933, 942, 965, 1042, 1052, 1087, 1104, 1112, 1165, 1213, 1216, 1252, 1262, 1307, 1329, 1347, 1369, 1383, 1397, 1484, 1490, 1504, 1537, 1577, 3046, 3061, 3072, 3073, 3088, 3122, 3134, 3215, 3231, 3255
Zero-point energy: 4.486 eV
Entropy at 298.15 K (vibrations below 60 cm^-1 counted as 60): 393.7 J/(mol K)
Rotational constants (GHz): 2.466, 0.854, 0.737